Electron affinities of radicals, calculated (gas phase, 298.15 K, ±0.5 kcal/mol):

radical,anion,electron affinity (kcal/mol)
N#Cc1nc([O])c[nH]1,N#Cc1nc([O-])c[nH]1,57.1
N#CC1=NC(O)=C[N]1,N#Cc1nc(O)c[n-]1,72.7